Computed length of the C-C bond by substituent (isolated molecules):

| substituent | molecule | length of the C-C bond (Å) |
| --- | --- | --- |
| fluoro | O=C(CCc1ccccc1)Nc1cccc(F)c1 | 1.514 |
| hydroxy | O=C(CCc1ccccc1)Nc1cccc(O)c1 | 1.514 |
| mercapto | O=C(CCc1ccccc1)Nc1cccc(S)c1 | 1.514 |
| methyl | Cc1cccc(NC(=O)CCc2ccccc2)c1 | 1.514 |
| amino | Nc1cccc(NC(=O)CCc2ccccc2)c1 | 1.514 |

| substituent | molecule | length of the C-C bond (Å) |
| --- | --- | --- |
| dimethylamino | CN(C)C(=O)C(=O)CCl | 1.528 |
| isopropenyl | C=C(C)C(=O)C(=O)CCl | 1.533 |
| 2-oxopropyl | CC(=O)CC(=O)C(=O)CCl | 1.533 |
| cyanomethyl | N#CCC(=O)C(=O)CCl | 1.534 |
| chloro | O=C(Cl)C(=O)CCl | 1.540 |

| substituent | molecule | length of the C-C bond (Å) |
| --- | --- | --- |
| carboxy | CN(CC(=O)O)C(=O)CO | 1.520 |
| acetoxy | CC(=O)OCN(C)C(=O)CO | 1.520 |
| hydroxymethyl | CN(CCO)C(=O)CO | 1.522 |
| tert-butyl | CN(CC(C)(C)C)C(=O)CO | 1.524 |
| methylthio | CSCN(C)C(=O)CO | 1.525 |